**Calculated conformers (gas phase, atoms numbered as in the SMILES, hydrogens last, machine-learned potential, ±0.1 kcal/mol)**

**c1nc2c(s1)C[C@H]1NCCCC[C@@H]1C2**

conformer,shape,ΔE (kcal/mol)
1,differs in other angles,0.00
2,differs in other angles,0.21
3,differs in other angles,1.27
4,differs in other angles,3.78
5,differs in other angles,6.29

**O=C[C@H](O)CC(=O)Cc1cccs1**

conformer,shape,ΔE (kcal/mol)
1,O1-C2-C3-O4 159°; C2-C3-O4-H16 -65°; C2-C3-C5-C6 62°; C3-C5-C6-O7 9°; C5-C6-C8-C9 61°; hydrogen bond O4-H···O7 2.09 Å,0.00
2,O1-C2-C3-O4 164°; C2-C3-O4-H16 173°; C2-C3-C5-C6 -176°; C3-C5-C6-O7 -8°; C5-C6-C8-C9 55°; hydrogen bond O4-H···O7 2.14 Å,0.50
3,O1-C2-C3-O4 1°; C2-C3-O4-H16 1°; C2-C3-C5-C6 -69°; C3-C5-C6-O7 -3°; C5-C6-C8-C9 -73°; hydrogen bond O4-H···O1 2.02 Å,0.69
4,O1-C2-C3-O4 141°; C2-C3-O4-H16 -74°; C2-C3-C5-C6 59°; C3-C5-C6-O7 33°; C5-C6-C8-C9 -175°; hydrogen bond O4-H···O7 1.99 Å,0.72
5,O1-C2-C3-O4 1°; C2-C3-O4-H16 1°; C2-C3-C5-C6 -70°; C3-C5-C6-O7 7°; C5-C6-C8-C9 65°; hydrogen bond O4-H···O1 2.02 Å,0.72

**CCCC(=O)OCCN**

conformer,shape,ΔE (kcal/mol)
1,C1-C2-C3-C4 -179°; C2-C3-C4-O5 0°; C3-C4-O6-C7 180°; C4-O6-C7-C8 179°; O6-C7-C8-N9 65°,0.00
2,C1-C2-C3-C4 -68°; C2-C3-C4-O5 -23°; C3-C4-O6-C7 178°; C4-O6-C7-C8 86°; O6-C7-C8-N9 63°,0.14
3,C1-C2-C3-C4 -69°; C2-C3-C4-O5 -20°; C3-C4-O6-C7 177°; C4-O6-C7-C8 -85°; O6-C7-C8-N9 -63°,0.20
4,C1-C2-C3-C4 -179°; C2-C3-C4-O5 4°; C3-C4-O6-C7 -180°; C4-O6-C7-C8 -86°; O6-C7-C8-N9 -64°,0.36
5,C1-C2-C3-C4 59°; C2-C3-C4-O5 -115°; C3-C4-O6-C7 -178°; C4-O6-C7-C8 -175°; O6-C7-C8-N9 63°,0.53